## Calculated geometry (isolated molecules, Å, at the energy minimum)

28
C11H13N3O
C 0.7944 0.8691 -0.5024
H -2.3954 1.4002 0.5375
C 0.2393 -0.0857 -3.0573
H 2.6580 -1.0591 2.3451
C -0.3144 0.0388 -0.6981
C 1.3425 0.7410 -2.8444
H 1.0198 1.2470 0.4854
C -1.7398 0.8500 1.2137
O 0.5085 0.0120 2.9816
H -1.8688 0.2945 3.1531
N 2.8810 1.3813 -4.8303
C -1.2079 -0.3676 0.4478
H -3.1500 1.1583 2.6537
C 2.1930 1.0981 -3.9425
H -1.2693 -1.7460 2.0848
H -0.2312 -2.2672 0.7561
N 1.8501 -1.4168 1.8689
H 2.4711 1.8632 -1.4045
C -0.5758 -0.4274 -1.9876
H -2.0768 -0.8793 0.0281
H 0.0264 -0.4500 -4.0517
C 1.6178 1.2193 -1.5621
H -1.4338 -1.0650 -2.1557
C 0.6425 -0.8656 2.1430
H 1.9699 -2.0728 1.1224
N -2.5093 0.4273 2.3793
H -0.9124 1.5116 1.4774
C -0.5295 -1.4089 1.3590

Structure: N#Cc1ccc([C@H](CN)CC(N)=O)cc1

32
C9H15BN2O4S
H 1.6244 1.5659 2.0462
S 1.0697 1.2741 -0.2097
O 2.1342 -3.4654 -1.3232
C -1.0889 1.7966 -2.4693
H 2.4563 -1.9076 -4.0379
H -2.2570 -0.4515 -0.5070
C -0.4643 0.9834 2.1278
H -2.3923 0.0738 1.8678
H -0.8541 2.0717 -3.4931
H -1.4130 0.7230 4.0600
O 1.2024 -1.5344 -2.0844
O -0.4484 0.5459 -2.2463
H -0.0442 -0.3569 3.7575
N 2.5752 -2.6691 -3.3992
H -1.9596 1.2575 -0.2212
C 1.9859 -2.6259 -2.1920
H -2.1708 1.7142 -2.3625
C -0.9703 2.3555 1.9577
H -1.0248 -1.0022 1.5957
B 0.4975 -1.2322 -0.9177
H 0.2380 1.3468 4.1527
H 1.3031 -0.1441 1.7204
C -0.4179 0.6577 3.6233
C -1.5412 0.2590 -0.0854
O 0.4912 -2.0446 0.1565
C -0.2600 0.1574 -0.9067
N -1.3966 3.4248 1.8405
H -0.7146 2.5655 -1.7926
H 1.0707 -2.8071 -0.0270
H 3.2248 -3.4059 -3.5891
C 0.9485 0.8723 1.5465
C -1.4038 0.0020 1.4116

Structure: CO[C@]1(B(O)OC(N)=O)CC[C@](C)(C#N)CS1

32
C9H15BN2O4S
O -0.7259 2.5201 1.9207
C -0.5278 0.4234 0.4597
C -2.6178 0.0933 1.5911
C -0.5060 -0.1992 -2.0217
H 3.7385 1.2465 2.0248
C -0.4178 -2.1616 -0.4529
H 1.0285 0.8796 -0.9532
N 2.6525 -1.5893 -1.9769
H -1.5083 -2.1801 -0.4342
C -0.0593 0.7935 -0.9559
O 1.5658 3.3139 2.9888
C 1.4990 -1.6070 -1.8885
H -0.1852 0.1585 -3.0014
C -0.5035 -2.5411 -2.9234
C 0.0282 -1.6250 -1.8185
H -0.0503 -3.1759 -0.2998
O 1.4169 1.4471 1.6979
H -0.4772 1.7735 -1.1971
H -0.1252 -3.5552 -2.8050
B 0.0460 1.5354 1.4481
H -1.5951 -0.2581 -2.0298
S 0.1936 -1.1944 0.9394
H -3.6764 0.0966 1.3486
H -1.5918 -2.5647 -2.8775
H -2.3313 -0.8878 1.9737
O -1.9383 0.3820 0.3807
H -2.4191 0.8515 2.3481
N 3.3910 2.0594 2.4952
H -0.1812 3.1289 2.4502
H 3.9992 2.6497 3.0274
H -0.2051 -2.1724 -3.9033
C 2.0837 2.3591 2.4447

Structure: CO[C@]1(B(O)OC(N)=O)CC[C@@](C)(C#N)CS1

34
C13H17N3O
H -0.5243 0.5089 -0.3189
C 1.4958 1.5064 -1.8604
C 1.3419 0.1083 -2.3798
N 0.8286 3.8118 -1.8780
H 1.8255 5.0004 -0.5043
C -2.4796 -2.0421 2.6728
H -3.0296 -2.7261 3.3151
H 0.0032 2.4037 -3.1329
C 0.8352 -0.8468 -1.2977
C 1.7188 4.0023 -0.9060
C -2.5725 -1.1139 0.5323
N 2.3859 1.7019 -0.8872
H -3.1936 -1.1196 -0.3626
C -0.3310 -1.5717 1.4936
H -0.2368 -0.5647 1.9158
H -2.5146 -1.0406 3.1229
H 0.6557 0.1130 -3.2284
H -1.0239 -3.5092 2.1356
C 2.4888 2.9488 -0.4202
H 2.3135 -0.2315 -2.7403
H -1.2311 -0.3908 -1.6496
C -1.0370 -2.4786 2.4963
H -0.5273 -2.4598 3.4611
C -0.5540 -0.4783 -0.7926
C 3.4426 3.1880 0.6335
C -1.1333 -1.4822 0.1972
O -3.1681 -2.0244 1.4346
H 0.8160 -1.8600 -1.7051
N 4.1930 3.4244 1.4819
H 0.6801 -1.9322 1.3029
H 1.5525 -0.8430 -0.4765
H -1.1503 -2.4723 -0.2717
H -2.5960 -0.1006 0.9607
C 0.7257 2.5705 -2.3443

Structure: N#Cc1cncc(CCC[C@H]2CCCOC2)n1

18
C7H10S
H -1.7327 -3.8470 0.5824
C -1.7379 -2.7855 0.5517
C -1.7699 -1.5771 0.5383
C 1.4970 0.7327 -1.3424
H 0.5048 0.1819 1.9352
C 1.0803 0.6357 1.1289
H -0.9831 1.5524 -0.4855
H 0.7395 -0.9541 -0.2645
H 1.3963 1.8193 -1.3568
H 1.2076 0.3540 -2.3227
S -2.7498 0.7060 1.4775
H 2.1326 0.4080 1.2963
H -1.1085 0.1036 -1.4981
C 0.6360 0.1337 -0.2383
H 0.9537 1.7179 1.1966
H 2.5488 0.4970 -1.1835
C -1.7775 -0.1509 0.4895
C -0.8373 0.4723 -0.5046

Structure: C#CC(=S)CC(C)C

40
C12H18ClF3N3O2P
C 2.3431 1.5548 2.3055
H 1.6796 -0.4391 2.8071
P -2.6360 -1.9931 -2.6393
F -4.9317 -1.5499 1.5333
H 0.2728 2.1493 1.9035
H 1.2584 2.4714 -0.1351
C -1.9053 -0.7334 -3.7641
H 3.1861 -0.3894 1.8939
H 2.9747 3.3728 1.3315
O -4.0159 -1.5055 -0.4176
H 1.5628 0.3634 -1.3845
H 2.7826 2.5215 -1.0024
F -5.1617 0.2409 0.3526
C 2.9625 2.3046 1.1264
F -3.2640 -0.2195 1.2391
H 0.5954 1.6872 3.5681
Cl 4.7046 1.8571 0.9743
C 2.1310 0.5294 -0.4704
C -3.4250 -0.7664 -1.5020
C -1.1755 -2.3117 -1.6044
C 2.2545 2.0239 -0.1908
H 3.1224 0.0917 -0.5987
N -0.4715 -1.3307 -0.9415
C 1.4457 -0.1587 0.6941
H 1.1537 3.2456 2.9625
C -4.3348 -0.7700 0.6507
H -1.2423 -1.2350 -4.4665
C 1.0133 2.1969 2.7008
H -1.3414 0.0204 -3.2157
C 0.4604 -2.0199 -0.3273
H -2.7025 -0.2557 -4.3330
H 0.4110 0.1769 0.7735
H 0.9019 -4.0941 -0.2643
H -4.2028 -0.2203 -2.0366
H 3.0250 1.6544 3.1512
C 2.1979 0.0632 1.9896
O 1.4156 -1.5922 0.4838
H -2.6761 -0.0750 -1.1161
N -0.7165 -3.5358 -1.4268
N 0.3480 -3.3301 -0.6045

Structure: C[C@H]1C[C@H](Oc2nc([P@](C)COC(F)(F)F)n[nH]2)CC[C@@H]1Cl